Enthalpies of isomers, calculated (gas phase, 298.15 K)

**C5H7FO4S (±0.5 kcal/mol)**

{"isomer": "CS(=O)(=O)CC(=O)C(=O)CF", "delta_h_relative_to_the_lowest_isomer_listed_kcal_per_mol": 19.9}
{"isomer": "CS(=O)(=O)[C@H]1C(=O)OC[C@@H]1F", "delta_h_relative_to_the_lowest_isomer_listed_kcal_per_mol": 0.8}
{"isomer": "CS(=O)(=O)[C@H]1C[C@H](F)C(=O)O1", "delta_h_relative_to_the_lowest_isomer_listed_kcal_per_mol": 3.4}
{"isomer": "CS(=O)(=O)C(=O)CCC(=O)F", "delta_h_relative_to_the_lowest_isomer_listed_kcal_per_mol": 0.0}

**C14H18N2 (±0.3 kcal/mol)**

{"isomer": "CN(C)[C@@H]1C=C[C@H](c2ccc(N)cc2)C=C1", "delta_h_relative_to_the_lowest_isomer_listed_kcal_per_mol": 0.0}
{"isomer": "CN(C)[C@@H]1C=C[C@@H](c2ccc(N)cc2)C=C1", "delta_h_relative_to_the_lowest_isomer_listed_kcal_per_mol": 0.1}

**C9H13NO2 (±0.5 kcal/mol)**

{"isomer": "COc1cccc(NCCO)c1", "delta_h_relative_to_the_lowest_isomer_listed_kcal_per_mol": 13.5}
{"isomer": "C=C/C=C(\\C(N)=O)C(=O)C(C)C", "delta_h_relative_to_the_lowest_isomer_listed_kcal_per_mol": 3.9}
{"isomer": "C=C/C=C(\\C(=O)C(C)=O)N(C)C", "delta_h_relative_to_the_lowest_isomer_listed_kcal_per_mol": 39.2}
{"isomer": "COCNc1cccc(CO)c1", "delta_h_relative_to_the_lowest_isomer_listed_kcal_per_mol": 14.2}
{"isomer": "CN(C)c1cccc(OCO)c1", "delta_h_relative_to_the_lowest_isomer_listed_kcal_per_mol": 15.1}
{"isomer": "Nc1ccc(C(CO)CO)cc1", "delta_h_relative_to_the_lowest_isomer_listed_kcal_per_mol": 0.0}
{"isomer": "OCCNc1cccc(CO)c1", "delta_h_relative_to_the_lowest_isomer_listed_kcal_per_mol": 7.4}
{"isomer": "C=C/C=C(\\CC(C)=O)C(=O)CN", "delta_h_relative_to_the_lowest_isomer_listed_kcal_per_mol": 21.3}
{"isomer": "CN(C)COc1cccc(O)c1", "delta_h_relative_to_the_lowest_isomer_listed_kcal_per_mol": 14.2}
{"isomer": "COCOc1cccc(CN)c1", "delta_h_relative_to_the_lowest_isomer_listed_kcal_per_mol": 16.7}
{"isomer": "COc1cccc(OCCN)c1", "delta_h_relative_to_the_lowest_isomer_listed_kcal_per_mol": 17.5}
{"isomer": "COCNc1cccc(OC)c1", "delta_h_relative_to_the_lowest_isomer_listed_kcal_per_mol": 20.2}

**C13H20F3NO2S2 (±0.3 kcal/mol)**

{"isomer": "CO[C@H]1NC[C@H](OC(F)(F)F)CC[C@H]2SCS[C@H]3CC[C@@]213", "delta_h_relative_to_the_lowest_isomer_listed_kcal_per_mol": 1.5}
{"isomer": "CO[C@H]1NC[C@H](OC(F)(F)F)CC[C@H]2SCS[C@@H]3CC[C@@]231", "delta_h_relative_to_the_lowest_isomer_listed_kcal_per_mol": 1.9}
{"isomer": "CO[C@H]1NC[C@H](OC(F)(F)F)CC[C@@H]2SCS[C@H]3CC[C@]123", "delta_h_relative_to_the_lowest_isomer_listed_kcal_per_mol": 0.0}
{"isomer": "CO[C@H]1NC[C@@H](OC(F)(F)F)CC[C@H]2SCS[C@@H]3CC[C@@]231", "delta_h_relative_to_the_lowest_isomer_listed_kcal_per_mol": 1.4}

**C11H11FO3 (±0.2 kcal/mol)**

{"isomer": "CC(=O)OCO/C=C/c1ccc(F)cc1", "delta_h_relative_to_the_lowest_isomer_listed_kcal_per_mol": 0.7}
{"isomer": "CC(=O)OCO/C=C\\c1ccc(F)cc1", "delta_h_relative_to_the_lowest_isomer_listed_kcal_per_mol": 0.0}

**C15H26NO3PS2 (±0.3 kcal/mol)**

{"isomer": "CP(C)[C@H]1CC[C@H]2CC[C@H](/C=N\\O)S[C@@]2(S(=O)(=O)C2CC2)C1", "delta_h_relative_to_the_lowest_isomer_listed_kcal_per_mol": 0.8}
{"isomer": "CP(C)[C@H]1CC[C@H]2CC[C@@H](/C=N\\O)S[C@@]2(S(=O)(=O)C2CC2)C1", "delta_h_relative_to_the_lowest_isomer_listed_kcal_per_mol": 0.3}
{"isomer": "CP(C)[C@H]1CC[C@H]2CC[C@@H](/C=N/O)S[C@@]2(S(=O)(=O)C2CC2)C1", "delta_h_relative_to_the_lowest_isomer_listed_kcal_per_mol": 0.0}
{"isomer": "CP(C)[C@H]1CC[C@H]2CC[C@H](/C=N/O)S[C@]2(S(=O)(=O)C2CC2)C1", "delta_h_relative_to_the_lowest_isomer_listed_kcal_per_mol": 2.6}

**C7H8ClNO (±0.2 kcal/mol)**

{"isomer": "CC#C[C@H]1NC(=O)[C@@H]1CCl", "delta_h_relative_to_the_lowest_isomer_listed_kcal_per_mol": 0.2}
{"isomer": "CC#C[C@H]1NC(=O)[C@H]1CCl", "delta_h_relative_to_the_lowest_isomer_listed_kcal_per_mol": 0.0}

**C17H19N5OSi (±0.3 kcal/mol)**

{"isomer": "C[Si](C)(C)c1cc(/C=N/c2cccc(NO)c2)c2ncnnc2c1", "delta_h_relative_to_the_lowest_isomer_listed_kcal_per_mol": 0.0}
{"isomer": "C[Si](C)(C)c1cc(/C=N\\c2cccc(NO)c2)c2ncnnc2c1", "delta_h_relative_to_the_lowest_isomer_listed_kcal_per_mol": 2.7}